**Calculated conformers (gas phase, atoms numbered as in the SMILES, hydrogens last, machine-learned potential, ±0.1 kcal/mol)**

C[C@H](C#N)[C@H]1CC[C@H]2CCC[C@]21[Si](C)(C)C:

conformer: shape | energy above the lowest (kcal/mol)
- 1: C1-C2-C5-C6 83°; C11-C12-Si13-C14 -168° | 0.00
- 2: C1-C2-C5-C6 71°; C11-C12-Si13-C14 -59° | 1.55
- 3: C1-C2-C5-C6 155°; C11-C12-Si13-C14 59° | 2.49

C[C@H](C#N)[C@H]1CC[C@H]2CCC[C@@]21[Si](C)(C)C:

- 1: C1-C2-C5-C6 170°; C11-C12-Si13-C14 -173° | 0.00
- 2: C1-C2-C5-C6 81°; C11-C12-Si13-C14 43° | 2.06
- 3: C1-C2-C5-C6 -53°; C11-C12-Si13-C14 61° | 5.41

C[C@H](C#N)[C@H]1CC[C@@H]2CCC[C@]21[Si](C)(C)C:

- 1: C1-C2-C5-C6 67°; C11-C12-Si13-C14 -172° | 0.00
- 2: C1-C2-C5-C6 165°; C11-C12-Si13-C14 -179° | 0.38
- 3: C1-C2-C5-C6 -59°; C11-C12-Si13-C14 -46° | 2.54

C[C@H](C#N)[C@H]1CC[C@@H]2CCC[C@@]21[Si](C)(C)C:

- 1: C1-C2-C5-C6 167°; C11-C12-Si13-C14 -57° | 0.00
- 2: C1-C2-C5-C6 174°; C11-C12-Si13-C14 173° | 1.46
- 3: C1-C2-C5-C6 82°; C11-C12-Si13-C14 172° | 1.71
- 4: C1-C2-C5-C6 69°; C11-C12-Si13-C14 53° | 2.57

C[C@H](C#N)[C@H]1COC[C@@]1(/C=N\O)NC(=O)CB(O)O:

- 1: C1-C2-C5-C6 -61°; C8-C9-C10-N11 180°; C10-N11-O12-H30 -180°; C8-C9-N13-C14 -58°; C9-N13-C14-O15 11°; hydrogen bond O18-H···O15 1.87 Å | 0.00
- 2: C1-C2-C5-C6 65°; C8-C9-C10-N11 -77°; C10-N11-O12-H30 180°; C8-C9-N13-C14 -177°; C9-N13-C14-O15 1°; hydrogen bond N13-H···O18 2.20 Å | 4.49
- 3: C1-C2-C5-C6 65°; C8-C9-C10-N11 68°; C10-N11-O12-H30 -177°; C8-C9-N13-C14 -172°; C9-N13-C14-O15 -11°; hydrogen bond N13-H···O19 2.12 Å | 5.53

C[C@H](C#N)[C@@H]1COC[C@]1(/C=N/O)NC(=O)CB(O)O:

- 1: C1-C2-C5-C6 -59°; C8-C9-C10-N11 -125°; C10-N11-O12-H30 176°; C8-C9-N13-C14 -54°; C9-N13-C14-O15 -2° | 0.00
- 2: C1-C2-C5-C6 -59°; C8-C9-C10-N11 -125°; C10-N11-O12-H30 175°; C8-C9-N13-C14 -54°; C9-N13-C14-O15 -2° | 0.02
- 3: C1-C2-C5-C6 -64°; C8-C9-C10-N11 -11°; C10-N11-O12-H30 -179°; C8-C9-N13-C14 -59°; C9-N13-C14-O15 3° | 3.07
- 4: C1-C2-C5-C6 54°; C8-C9-C10-N11 21°; C10-N11-O12-H30 177°; C8-C9-N13-C14 59°; C9-N13-C14-O15 -6°; hydrogen bond O19-H···O15 1.91 Å | 6.31
- 5: C1-C2-C5-C6 -149°; C8-C9-C10-N11 10°; C10-N11-O12-H30 179°; C8-C9-N13-C14 177°; C9-N13-C14-O15 0° | 9.35